**Conformers of C=CC/C=C/C=C/C, calculated (gas phase, atoms numbered as in the SMILES, hydrogens last, ±0.004 eV)**

conformer,shape,relative energy (eV)
1,C1-C2-C3-C4 117°; C2-C3-C4-C5 117°; C4-C5-C6-C7 -179°,0.000
2,C1-C2-C3-C4 -10°; C2-C3-C4-C5 116°; C4-C5-C6-C7 180°,0.006
3,C1-C2-C3-C4 117°; C2-C3-C4-C5 -10°; C4-C5-C6-C7 -180°,0.012
4,C1-C2-C3-C4 -119°; C2-C3-C4-C5 118°; C4-C5-C6-C7 -180°,0.024
5,C1-C2-C3-C4 -116°; C2-C3-C4-C5 -117°; C4-C5-C6-C7 -35°,0.130